Calculated dissociation curves (isolated molecules, molecules kept rigid in the shapes that they have in contact, zero with the same shapes far apart, from a machine-learned potential, ±0.4 kJ/mol)

C=CCCC=C and Br, C···Br

distance (Å): energy (kJ/mol)
3.37: -8
3.57: -14
3.77: -15
3.97: -14
4.17: -13
4.47: -10
4.77: -7
5.27: -4
5.77: -3
6.77: -1
7.77: 0
9.77: 0

C[C@@H](C#N)CCl and CC(C)=O, C···C

2.82: -15
3.02: -28
3.22: -30
3.42: -29
3.62: -26
3.92: -20
4.22: -15
4.72: -10
5.22: -7
6.22: -3
7.22: -2
9.22: -1

O=C(O)NCCl and C#N, O···H

1.63: -11
1.83: -22
2.03: -25
2.23: -24
2.43: -21
2.73: -17
3.03: -14
3.53: -9
4.03: -7
5.03: -4
6.03: -2
8.03: -1